Bond lengths and angles, calculated (isolated molecules, atoms numbered as in the SMILES, hydrogens last)

CP(C)(=O)[C@H]1C[C@H](Cl)CO1

bond: length (Å)
C1-P2: 1.795
P2-C3: 1.802
P2=O4: 1.478
P2-C5: 1.828
C5-C6: 1.534
C6-C7: 1.520
C7-Cl8: 1.793
C7-C9: 1.514
C9-O10: 1.422
O10-C5: 1.433
C1-H11: 1.087
C1-H12: 1.088
C1-H13: 1.089
C3-H14: 1.089
C3-H15: 1.089
C3-H16: 1.089
C5-H17: 1.094
C6-H18: 1.086
C6-H19: 1.092
C7-H20: 1.085
C9-H21: 1.086
C9-H22: 1.094

angle: value (degrees)
C1-P2-C3: 106.0
C1-P2-O4: 114.9
C1-P2-C5: 104.2
C3-P2-O4: 114.2
C3-P2-C5: 103.9
O4-P2-C5: 112.5
P2-C5-C6: 111.4
P2-C5-O10: 107.8
C6-C5-O10: 106.8
C5-C6-C7: 102.5
C6-C7-Cl8: 110.5
C6-C7-C9: 101.4
Cl8-C7-C9: 110.6
C7-C9-O10: 105.2

CP(C)(=O)[C@H]1C[C@@H](Cl)CO1

bond: length (Å)
C1-P2: 1.796
P2-C3: 1.797
P2=O4: 1.477
P2-C5: 1.826
C5-C6: 1.545
C6-C7: 1.531
C7-Cl8: 1.792
C7-C9: 1.518
C9-O10: 1.416
O10-C5: 1.428
C1-H11: 1.088
C1-H12: 1.088
C1-H13: 1.089
C3-H14: 1.089
C3-H15: 1.089
C3-H16: 1.089
C5-H17: 1.096
C6-H18: 1.087
C6-H19: 1.088
C7-H20: 1.085
C9-H21: 1.085
C9-H22: 1.097

angle: value (degrees)
C1-P2-C3: 105.2
C1-P2-O4: 115.2
C1-P2-C5: 105.2
C3-P2-O4: 115.3
C3-P2-C5: 103.6
O4-P2-C5: 111.3
P2-C5-C6: 114.0
P2-C5-O10: 109.9
C6-C5-O10: 106.8
C5-C6-C7: 103.6
C6-C7-Cl8: 111.4
C6-C7-C9: 102.7
Cl8-C7-C9: 110.2
C7-C9-O10: 104.7

COC(=O)C[C@H](CF)N=O

bond: length (Å)
C1-O2: 1.433
O2-C3: 1.336
C3=O4: 1.206
C3-C5: 1.507
C5-C6: 1.511
C6-C7: 1.509
C7-F8: 1.386
C6-N9: 1.502
N9=O10: 1.203
C1-H11: 1.083
C1-H12: 1.087
C1-H13: 1.086
C5-H14: 1.087
C5-H15: 1.092
C6-H16: 1.094
C7-H17: 1.088
C7-H18: 1.089

angle: value (degrees)
C1-O2-C3: 114.5
O2-C3-O4: 124.0
O2-C3-C5: 111.5
O4-C3-C5: 124.5
C3-C5-C6: 111.4
C5-C6-C7: 114.1
C5-C6-N9: 113.6
C7-C6-N9: 106.6
C6-C7-F8: 109.6
C6-N9-O10: 113.9

C=C[C@H](N=C=O)OC(C)=O

bond: length (Å)
C1=C2: 1.328
C2-C3: 1.494
C3-N4: 1.435
N4=C5: 1.214
C5=O6: 1.163
C3-O7: 1.436
O7-C8: 1.353
C8-C9: 1.496
C8=O10: 1.204
C1-H11: 1.080
C1-H12: 1.080
C2-H13: 1.082
C3-H14: 1.090
C9-H15: 1.087
C9-H16: 1.084
C9-H17: 1.088

angle: value (degrees)
C1-C2-C3: 124.2
C2-C3-N4: 111.7
C2-C3-O7: 106.0
N4-C3-O7: 110.6
C3-N4-C5: 129.4
N4-C5-O6: 171.7
C3-O7-C8: 114.8
O7-C8-C9: 111.0
O7-C8-O10: 123.0
C9-C8-O10: 126.0

O=S(=O)(N[C@]12CCC[C@H]1C2)[C@@H]1CNC[C@H]2CC[C@@]21O

bond: length (Å)
O1=S2: 1.432
S2=O3: 1.431
S2-N4: 1.656
N4-C5: 1.446
C5-C6: 1.512
C6-C7: 1.535
C7-C8: 1.538
C8-C9: 1.513
C9-C10: 1.508
S2-C11: 1.775
C11-C12: 1.548
C12-N13: 1.471
N13-C14: 1.484
C14-C15: 1.516
C15-C16: 1.544
C16-C17: 1.559
C17-C18: 1.539
C18-O19: 1.419
C9-C5: 1.506
C18-C11: 1.534
C10-C5: 1.502
C18-C15: 1.532
N4-H20: 1.011
C6-H21: 1.089
C6-H22: 1.093
C7-H23: 1.088
C7-H24: 1.089
C8-H25: 1.092
C8-H26: 1.090
C9-H27: 1.082
C10-H28: 1.080
C10-H29: 1.080
C11-H30: 1.090
C12-H31: 1.096
C12-H32: 1.087
N13-H33: 1.009
C14-H34: 1.090
C14-H35: 1.095
C15-H36: 1.091
C16-H37: 1.087
C16-H38: 1.087
C17-H39: 1.087
C17-H40: 1.086
O19-H41: 0.968

angle: value (degrees)
O1-S2-O3: 120.7
O1-S2-N4: 107.1
O1-S2-C11: 109.3
O3-S2-N4: 108.9
O3-S2-C11: 107.3
N4-S2-C11: 102.0
S2-N4-C5: 118.1
N4-C5-C6: 117.5
N4-C5-C9: 119.7
N4-C5-C10: 120.3
C6-C5-C9: 108.1
C6-C5-C10: 117.4
C9-C5-C10: 60.2
C5-C6-C7: 104.3